Geometry and vibrations (computed, isolated molecules, Å, at the energy minimum):

C=CCNC[C@]12CNCN[C@@H]1CCC[C@@H]2C(N)=O, C13H24N4O

Vibrational wavenumbers, cm⁻¹: 28, 40, 59, 70, 102, 131, 154, 158, 172, 191, 200, 222, 265, 280, 297, 310, 335, 349, 366, 415, 431, 434, 466, 519, 553, 566, 574, 601, 626, 641, 665, 737, 784, 790, 812, 837, 856, 881, 899, 915, 923, 938, 946, 959, 980, 990, 1013, 1022, 1026, 1050, 1060, 1070, 1095, 1101, 1116, 1122, 1144, 1162, 1171, 1182, 1189, 1202, 1212, 1231, 1250, 1265, 1290, 1302, 1323, 1330, 1337, 1349, 1363, 1365, 1372, 1376, 1384, 1389, 1397, 1406, 1425, 1437, 1450, 1473, 1479, 1484, 1488, 1495, 1496, 1502, 1509, 1512, 1516, 1627, 1695, 1746, 2939, 2968, 2992, 2999, 3001, 3017, 3019, 3030, 3032, 3044, 3046, 3079, 3087, 3099, 3100, 3113, 3148, 3160, 3245, 3497, 3507, 3514, 3604, 3749
Zero-point energy: 990 kJ/mol
Entropy at 298.15 K (vibrations below 60 cm^-1 counted as 60): 560.3 J/(mol K)
Rotational constants (GHz): 0.501, 0.357, 0.281

42
C13H24N4O
H 0.763 1.470 1.957
H -0.310 -1.695 0.138
H 1.490 -2.818 1.396
C -2.909 -0.247 -0.122
C -1.525 -0.980 -2.112
H -1.550 -1.129 -3.194
H -1.883 0.645 2.161
H -3.602 -1.450 -1.782
C 1.754 -1.835 1.817
H 1.466 1.459 -0.258
C -0.507 0.115 -1.778
H 1.923 -0.897 0.052
H -0.829 1.035 -2.280
H -1.189 -1.922 -1.680
C 0.854 -0.273 -2.321
H 3.525 -2.707 2.773
C 4.088 -0.907 1.871
H -1.057 2.718 2.775
C -2.917 -0.620 -1.602
H -2.166 1.702 -0.531
N 1.416 -0.745 0.918
N -2.004 1.389 1.484
H -2.656 -1.121 0.486
H 0.087 2.473 -0.684
C 0.425 1.670 -0.018
H 2.337 0.400 -3.540
O 1.413 -1.313 -2.009
H 5.121 -0.989 2.179
H -3.298 0.232 -2.172
H -3.895 0.090 0.197
H -0.531 -0.705 1.563
C -0.464 0.440 -0.266
C -1.025 2.446 1.722
H -1.348 3.311 1.137
H 3.796 -0.035 1.305
H 1.152 -1.728 2.726
N 1.417 0.602 -3.191
C -0.007 -0.751 0.604
C -1.904 0.864 0.130
C 3.203 -1.848 2.195
N 0.350 2.166 1.347
H 0.998 1.488 -3.392

C[C@H](CN(C)C)CS(C)(=O)=O, C7H17NO2S

Vibrational wavenumbers, cm⁻¹: 30, 56, 67, 123, 153, 174, 199, 236, 246, 253, 272, 292, 324, 358, 366, 392, 423, 454, 501, 503, 556, 749, 775, 863, 866, 902, 953, 970, 972, 982, 1070, 1073, 1088, 1112, 1125, 1159, 1175, 1185, 1221, 1242, 1279, 1310, 1317, 1350, 1353, 1363, 1399, 1412, 1421, 1446, 1459, 1464, 1466, 1473, 1495, 1498, 1504, 1509, 1514, 1516, 1522, 2922, 2941, 2946, 3032, 3037, 3048, 3063, 3065, 3076, 3087, 3106, 3115, 3123, 3132, 3139, 3168, 3177
Zero-point energy: 644 kJ/mol
Entropy at 298.15 K (vibrations below 60 cm^-1 counted as 60): 478.9 J/(mol K)
Rotational constants (GHz): 1.576, 0.554, 0.482

28
C7H17NO2S
H -1.418 -2.735 0.278
C -2.325 -1.335 -1.854
N -1.447 -0.893 -0.786
H 0.958 1.762 -0.540
O 2.478 1.557 1.817
C -1.690 -1.677 0.416
H 2.624 -1.491 -1.014
H 2.411 0.115 -1.714
H 0.665 3.353 3.035
H -3.362 -1.222 -1.544
H 0.797 3.742 1.300
H -2.749 -1.626 0.663
H 0.226 -2.030 -1.416
O 0.387 0.551 2.694
H -0.564 1.115 0.136
C 0.937 -0.399 -0.217
H 3.070 -0.056 -0.083
C -0.061 -0.983 -1.216
C 2.348 -0.461 -0.788
H 0.029 -0.441 -2.162
H -2.161 -0.728 -2.743
C 0.371 3.060 2.030
H -0.711 3.012 1.951
H -1.129 -1.278 1.258
S 1.046 1.447 1.784
H -2.159 -2.391 -2.121
H 0.904 -1.000 0.693
C 0.524 1.030 0.143

CC(C)(C)c1ncc(NC(=O)c2cc(C#N)ccn2)cc1Cl, C16H15ClN4O

Vibrational wavenumbers, cm⁻¹: 18, 27, 50, 51, 72, 102, 124, 139, 152, 168, 180, 193, 220, 224, 233, 261, 286, 301, 318, 377, 378, 380, 381, 424, 428, 452, 456, 484, 484, 534, 545, 572, 587, 607, 662, 688, 702, 724, 736, 779, 792, 816, 859, 870, 914, 944, 945, 947, 952, 953, 956, 967, 995, 1013, 1047, 1055, 1066, 1121, 1133, 1170, 1198, 1211, 1245, 1247, 1263, 1267, 1301, 1311, 1313, 1324, 1400, 1402, 1409, 1431, 1438, 1483, 1488, 1490, 1495, 1506, 1510, 1511, 1530, 1557, 1596, 1616, 1641, 1649, 1751, 2289, 3036, 3037, 3042, 3104, 3105, 3119, 3134, 3143, 3147, 3149, 3193, 3222, 3228, 3252, 3554
Zero-point energy: 750 kJ/mol
Entropy at 298.15 K (vibrations below 60 cm^-1 counted as 60): 613.9 J/(mol K)
Rotational constants (GHz): 0.793, 0.093, 0.085

37
C16H15ClN4O
C -0.932 -1.055 -0.060
C -2.372 0.007 -4.328
Cl 0.569 1.293 -3.493
N 0.810 0.138 4.113
N 0.397 0.192 1.489
H 0.452 -0.685 5.963
C -0.013 -0.036 0.173
C -2.556 -2.298 -3.456
C 1.845 0.944 6.117
O 1.843 1.958 1.254
C 0.438 0.684 -0.926
C 3.413 2.830 6.051
H -3.376 -2.009 -2.801
H -3.170 0.338 -3.664
H -2.059 -3.155 -3.006
H -1.312 -1.646 0.767
H 0.224 -0.860 -4.897
C 2.528 1.915 5.387
H 0.067 -2.462 -4.169
N 4.123 3.565 6.593
H -1.746 0.861 -4.568
H 1.970 0.863 7.186
H -0.941 -2.012 -5.545
C -0.054 0.344 -2.180
H -2.828 -0.349 -5.253
C 0.999 0.082 5.432
C 1.473 1.074 3.428
C 2.342 1.987 4.010
N -1.392 -1.364 -1.264
C -0.984 -0.695 -2.351
C -0.483 -1.640 -4.628
H 0.018 -0.402 2.214
H -2.967 -2.597 -4.421
C 1.264 1.132 1.937
H 1.149 1.484 -0.814
C -1.584 -1.141 -3.683
H 2.845 2.716 3.393